Calculated positions (Å), a relaxed molecule. Atoms in no particular order

atom x y z
H1 2.77 -0.59 2.71
C2 -0.84 -0.08 -1.19
H3 -2.26 -1.53 -0.45
H4 1.32 1.37 2.12
H5 1.83 0.13 -0.62
O6 -0.70 -0.14 1.18
H7 -2.85 0.12 -0.42
C8 1.24 0.72 0.08
H9 2.89 1.25 1.32
N10 2.14 -0.60 1.92
C11 1.92 0.76 1.44
N12 -3.43 -0.97 -3.32
C13 -0.15 0.14 0.14
H14 1.26 -0.99 2.24
H15 1.15 1.73 -0.34
H16 -0.84 0.86 -1.75
C17 -2.93 -0.81 -2.29
C18 -2.27 -0.59 -1.00
H19 -0.25 -0.78 -1.78

Bonds of each atom but hydrogen, with their lengths:
C2: C13 1.51, H16 1.09, C18 1.53, H19 1.09
O6: C13 1.21
C8: H5 1.09, C11 1.52, C13 1.51, H15 1.10
N10: H1 1.01, C11 1.46, H14 1.01
C11: H4 1.09, C8 1.52, H9 1.09, N10 1.46
N12: C17 1.16
C13: C2 1.51, O6 1.21, C8 1.51
C17: N12 1.16, C18 1.47
C18: C2 1.53, H3 1.09, H7 1.08, C17 1.47

Double bond: O6=C13
Triple bond: N12#C17

SMILES: N#CCCC(=O)CCN

Atoms in the order of the SMILES: N12, C17, C18, C2, C13, O6, C8, C11, N10